Bonds broken and formed, calculated (isolated molecules, 298.15 K, bond dissociation enthalpies in kJ/mol, ±2 kJ/mol)

CC(=S)OCB(O)O + Cl -> CCl + OB(O)COC=S
Broken: C-C in CC(=S)OCB(O)O 377.0, Cl-H in Cl 431.1
Formed: C-Cl in CCl 349.7, C-H in OB(O)COC=S 401.6
ΔH = 808.1 - 751.3 = 56.8 kJ/mol